**Enthalpies of homolysis, computed (gas phase, 298.15 K, some bonds left out, from a machine-learned potential, ±2 kJ/mol)**

CCCC(N)CC(=O)O:

| bond | radicals formed | enthalpy of homolysis (kJ/mol) |
| --- | --- | --- |
| C-C | methyl radical ([CH3]) + [CH2]CC(N)CC(=O)O | 371.2 |
| C-C | ethyl radical ([CH2]C) + [CH2]C(N)CC(=O)O | 372.7 |
| C-C | [CH2]CC + N[CH]CC(=O)O | 344.9 |
| C-N | CCC[CH]CC(=O)O + amino radical ([NH2]) | 365.3 |
| C-C | CCC[CH]N + [CH2]C(=O)O | 338.1 |
| C-C | [CH2]C(N)CCC + O=[C]O | 396.8 |
| C-O | CCCC(N)C[C]=O + hydroxyl radical ([OH]) | 459.3 |
| C-H | [CH2]CCC(N)CC(=O)O + hydrogen atom ([H]) | 428.0 |
| C-H | C[CH]CC(N)CC(=O)O + hydrogen atom ([H]) | 411.2 |
| C-H | CC[CH]C(N)CC(=O)O + hydrogen atom ([H]) | 415.1 |
| C-H | CCC[C](N)CC(=O)O + hydrogen atom ([H]) | 383.3 |
| N-H | CCCC([NH])CC(=O)O + hydrogen atom ([H]) | 426.5 |
| C-H | CCCC(N)[CH]C(=O)O + hydrogen atom ([H]) | 403.1 |
| O-H | CCCC(N)CC([O])=O + hydrogen atom ([H]) | 461.0 |

CCCC(N)CC(C)C:

| bond | radicals formed | enthalpy of homolysis (kJ/mol) |
| --- | --- | --- |
| C-C | methyl radical ([CH3]) + [CH2]CC(N)CC(C)C | 372.8 |
| C-C | ethyl radical ([CH2]C) + [CH2]C(N)CC(C)C | 371.0 |
| C-C | [CH2]CC + CC(C)C[CH]N | 342.2 |
| C-N | CCC[CH]CC(C)C + amino radical ([NH2]) | 358.5 |
| C-C | CCC[CH]N + [CH2]C(C)C | 344.3 |
| C-C | [CH2]C(N)CCC + isopropyl radical (C[CH]C) | 366.7 |
| C-C | C[CH]CC(N)CCC + methyl radical ([CH3]) | 365.3 |
| C-H | [CH2]CCC(N)CC(C)C + hydrogen atom ([H]) | 424.5 |
| C-H | C[CH]CC(N)CC(C)C + hydrogen atom ([H]) | 409.5 |
| C-H | CC[CH]C(N)CC(C)C + hydrogen atom ([H]) | 415.2 |
| C-H | CCC[C](N)CC(C)C + hydrogen atom ([H]) | 380.6 |
| N-H | CCCC([NH])CC(C)C + hydrogen atom ([H]) | 419.4 |
| C-H | CCCC(N)[CH]C(C)C + hydrogen atom ([H]) | 417.6 |
| C-H | CCCC(N)C[C](C)C + hydrogen atom ([H]) | 402.2 |
| C-H | [CH2]C(C)CC(N)CCC + hydrogen atom ([H]) | 425.3 |

CCCC(N)CC(N)=O:

| bond | radicals formed | enthalpy of homolysis (kJ/mol) |
| --- | --- | --- |
| C-C | methyl radical ([CH3]) + [CH2]CC(N)CC(N)=O | 372.6 |
| C-C | ethyl radical ([CH2]C) + [CH2]C(N)CC(N)=O | 374.6 |
| C-C | [CH2]CC + N[CH]CC(N)=O | 346.8 |
| C-N | CCC[CH]CC(N)=O + amino radical ([NH2]) | 371.2 |
| C-C | CCC[CH]N + [CH2]C(N)=O | 344.4 |
| C-C | [CH2]C(N)CCC + N[C]=O | 378.1 |
| C-N | CCCC(N)C[C]=O + amino radical ([NH2]) | 418.8 |
| C-H | [CH2]CCC(N)CC(N)=O + hydrogen atom ([H]) | 424.9 |
| C-H | C[CH]CC(N)CC(N)=O + hydrogen atom ([H]) | 411.0 |
| C-H | CC[CH]C(N)CC(N)=O + hydrogen atom ([H]) | 417.1 |
| C-H | CCC[C](N)CC(N)=O + hydrogen atom ([H]) | 383.0 |
| N-H | CCCC([NH])CC(N)=O + hydrogen atom ([H]) | 421.0 |
| C-H | CCCC(N)[CH]C(N)=O + hydrogen atom ([H]) | 403.3 |
| N-H | CCCC(N)CC([NH])=O + hydrogen atom ([H]) | 475.1 |

CCCC(N)CC1CC1:

| bond | radicals formed | enthalpy of homolysis (kJ/mol) |
| --- | --- | --- |
| C-C | methyl radical ([CH3]) + [CH2]CC(N)CC1CC1 | 373.5 |
| C-C | ethyl radical ([CH2]C) + [CH2]C(N)CC1CC1 | 373.3 |
| C-C | [CH2]CC + N[CH]CC1CC1 | 344.2 |
| C-N | CCC[CH]CC1CC1 + amino radical ([NH2]) | 362.2 |
| C-C | CCC[CH]N + [CH2]C1CC1 | 336.2 |
| C-C | [CH2]C(N)CCC + [CH]1CC1 | 415.4 |
| C-H | [CH2]CCC(N)CC1CC1 + hydrogen atom ([H]) | 425.8 |
| C-H | C[CH]CC(N)CC1CC1 + hydrogen atom ([H]) | 410.3 |
| C-H | CC[CH]C(N)CC1CC1 + hydrogen atom ([H]) | 420.0 |
| C-H | CCC[C](N)CC1CC1 + hydrogen atom ([H]) | 381.1 |
| N-H | CCCC([NH])CC1CC1 + hydrogen atom ([H]) | 419.4 |
| C-H | CCCC(N)[CH]C1CC1 + hydrogen atom ([H]) | 408.7 |
| C-H | CCCC(N)C[C]1CC1 + hydrogen atom ([H]) | 442.7 |
| C-H | CCCC(N)CC1[CH]C1 + hydrogen atom ([H]) | 454.7 |

CCCC(N)CCC:

| bond | radicals formed | enthalpy of homolysis (kJ/mol) |
| --- | --- | --- |
| C-C | methyl radical ([CH3]) + [CH2]CC(N)CCC | 374.3 |
| C-C | ethyl radical ([CH2]C) + [CH2]C(N)CCC | 371.5 |
| C-C | [CH2]CC + CCC[CH]N | 344.1 |
| C-N | CCC[CH]CCC + amino radical ([NH2]) | 358.1 |
| C-H | [CH2]CCC(N)CCC + hydrogen atom ([H]) | 424.0 |
| C-H | C[CH]CC(N)CCC + hydrogen atom ([H]) | 409.5 |
| C-H | CC[CH]C(N)CCC + hydrogen atom ([H]) | 415.1 |
| C-H | CCC[C](N)CCC + hydrogen atom ([H]) | 382.6 |
| N-H | CCCC([NH])CCC + hydrogen atom ([H]) | 419.6 |

CCCC(N)CN:

| bond | radicals formed | enthalpy of homolysis (kJ/mol) |
| --- | --- | --- |
| C-C | methyl radical ([CH3]) + [CH2]CC(N)CN | 373.5 |
| C-C | ethyl radical ([CH2]C) + [CH2]C(N)CN | 371.6 |
| C-C | [CH2]CC + N[CH]CN | 341.5 |
| C-N | CCC[CH]CN + amino radical ([NH2]) | 366.6 |
| C-C | CCC[CH]N + [CH2]N | 322.2 |
| C-N | [CH2]C(N)CCC + amino radical ([NH2]) | 365.9 |
| C-H | C[CH]CC(N)CN + hydrogen atom ([H]) | 415.5 |
| C-H | CC[CH]C(N)CN + hydrogen atom ([H]) | 418.7 |
| C-H | CCC[C](N)CN + hydrogen atom ([H]) | 378.7 |
| N-H | CCCC([NH])CN + hydrogen atom ([H]) | 421.7 |
| C-H | CCCC(N)[CH]N + hydrogen atom ([H]) | 384.3 |
| N-H | CCCC(N)C[NH] + hydrogen atom ([H]) | 418.2 |

CCCC(N)CN(C)C:

| bond | radicals formed | enthalpy of homolysis (kJ/mol) |
| --- | --- | --- |
| C-C | methyl radical ([CH3]) + [CH2]CC(N)CN(C)C | 371.1 |
| C-C | ethyl radical ([CH2]C) + [CH2]C(N)CN(C)C | 370.4 |
| C-C | [CH2]CC + CN(C)C[CH]N | 338.0 |
| C-N | CCC[CH]CN(C)C + amino radical ([NH2]) | 362.0 |
| C-C | CCC[CH]N + [CH2]N(C)C | 315.6 |
| C-N | [CH2]C(N)CCC + C[N]C | 337.7 |
| C-N | CCCC(N)C[N]C + methyl radical ([CH3]) | 326.1 |
| C-H | [CH2]CCC(N)CN(C)C + hydrogen atom ([H]) | 421.9 |
| C-H | C[CH]CC(N)CN(C)C + hydrogen atom ([H]) | 410.4 |
| C-H | CC[CH]C(N)CN(C)C + hydrogen atom ([H]) | 417.4 |
| C-H | CCC[C](N)CN(C)C + hydrogen atom ([H]) | 374.2 |
| N-H | CCCC([NH])CN(C)C + hydrogen atom ([H]) | 420.3 |
| C-H | CCCC(N)[CH]N(C)C + hydrogen atom ([H]) | 390.4 |
| C-H | [CH2]N(C)CC(N)CCC + hydrogen atom ([H]) | 387.8 |

CCCC(N)CS:

| bond | radicals formed | enthalpy of homolysis (kJ/mol) |
| --- | --- | --- |
| C-C | methyl radical ([CH3]) + [CH2]CC(N)CS | 371.2 |
| C-C | ethyl radical ([CH2]C) + [CH2]C(N)CS | 370.9 |
| C-C | [CH2]CC + N[CH]CS | 339.1 |
| C-N | CCC[CH]CS + amino radical ([NH2]) | 358.6 |
| C-C | CCC[CH]N + [CH2]S | 325.5 |
| C-S | [CH2]C(N)CCC + sulfanyl radical ([SH]) | 318.9 |
| C-H | [CH2]CCC(N)CS + hydrogen atom ([H]) | 426.5 |
| C-H | C[CH]CC(N)CS + hydrogen atom ([H]) | 409.7 |
| C-H | CC[CH]C(N)CS + hydrogen atom ([H]) | 416.5 |
| C-H | CCC[C](N)CS + hydrogen atom ([H]) | 379.4 |
| N-H | CCCC([NH])CS + hydrogen atom ([H]) | 422.3 |
| C-H | CCCC(N)[CH]S + hydrogen atom ([H]) | 394.1 |
| S-H | CCCC(N)C[S] + hydrogen atom ([H]) | 362.8 |